Tautomers, calculated (isolated molecules, 298.15 K, ±0.013 to 0.03 eV)

tautomer A: tautomer B | ΔH (A to B) (eV) | ΔG (A to B) (eV)
S=C1CCCC1: SC1=CCCC1 | 0.059 | 0.028
C#CCc1cn[nH]n1: C#CCc1cnn[nH]1 | 0.165 | 0.165
C#CCc1c[nH]nn1: C#CCc1cnn[nH]1 | 0.045 | 0.046
C=CCc1cn[nH]n1: C=CCc1cnn[nH]1 | 0.146 | 0.146
C=CCc1c[nH]nn1: C=CCc1cnn[nH]1 | -0.019 | -0.017
CC(=O)C=C1C=NNN1: CC(=O)Cc1cnn[nH]1 | -0.805 | -0.821
CC(=O)Cc1c[nH]nn1: CC(=O)Cc1cnn[nH]1 | -0.032 | -0.023
C=C(O)Cc1c[nH]nn1: CC(=O)Cc1cnn[nH]1 | -0.469 | -0.504
CC(O)=Cc1c[nH]nn1: CC(=O)Cc1cnn[nH]1 | -0.054 | -0.100
C=C(O)Nn1ccnn1: CC(=O)Nn1ccnn1 | -0.944 | -0.955
CC(O)=Nn1ccnn1: CC(=O)Nn1ccnn1 | 0.066 | 0.030
Clc1ccc(-c2cn[nH]n2)cc1: Clc1ccc(-c2cnn[nH]2)cc1 | 0.208 | 0.202
Clc1ccc(-c2c[nH]nn2)cc1: Clc1ccc(-c2cnn[nH]2)cc1 | 0.062 | 0.057
FC(F)(F)c1ccc(-c2c[nH]nn2)cc1: FC(F)(F)c1ccc(-c2cnn[nH]2)cc1 | 0.079 | 0.074
FC(F)(F)c1ccc(-c2cn[nH]n2)cc1: FC(F)(F)c1ccc(-c2cnn[nH]2)cc1 | 0.221 | 0.215
Fc1ccc(-c2c[nH]nn2)cc1: Fc1ccc(-c2cnn[nH]2)cc1 | 0.056 | 0.051
Fc1ccc(-c2cn[nH]n2)cc1: Fc1ccc(-c2cnn[nH]2)cc1 | 0.203 | 0.197